Calculated conformers of C[C@H]1CC[C@H](S(=O)(=O)[C@@]2(B(O)O)CCO[C@@H](B(O)O)CC2)CC1 (gas phase, atoms numbered as in the SMILES, hydrogens last, ±0.1 kcal/mol)

conformer,shape,ΔE (kcal/mol)
1,C4-C5-S6-O7 170°; C5-S6-C9-B10 170°; S6-C9-B10-O11 -46°; C9-B10-O11-H33 14°; C9-B10-O12-H34 -180°; C1 on C2 equatorial; S6 on C5 equatorial; hydrogen bond O11-H···O8 1.84 Å; hydrogen bond O18-H···O15 2.09 Å,0.00
2,C4-C5-S6-O7 61°; C5-S6-C9-B10 76°; S6-C9-B10-O11 -147°; C9-B10-O11-H33 -174°; C9-B10-O12-H34 -12°; hydrogen bond O12-H···O8 1.84 Å,6.09
3,C4-C5-S6-O7 -56°; C5-S6-C9-B10 153°; S6-C9-B10-O11 -103°; C9-B10-O11-H33 175°; C9-B10-O12-H34 -175°; C1 on C2 equatorial; S6 on C5 equatorial,8.56
4,C4-C5-S6-O7 -18°; C5-S6-C9-B10 -177°; S6-C9-B10-O11 86°; C9-B10-O11-H33 -177°; C9-B10-O12-H34 178°; C1 on C2 equatorial; S6 on C5 equatorial,9.84
5,C4-C5-S6-O7 -173°; C5-S6-C9-B10 -46°; S6-C9-B10-O11 -85°; C9-B10-O11-H33 179°; C9-B10-O12-H34 177°; C1 on C2 equatorial; S6 on C5 equatorial,10.54